**Calculated reaction enthalpies from bond strengths (isolated molecules, 298.15 K, bond dissociation enthalpies in kJ/mol, ±3 kJ/mol)**

OCc1c(NC2CCCC3CCCC32)ccc2c1CCSC2 + ClCl -> OC(Cl)c1c(NC2CCCC3CCCC32)ccc2c1CCSC2 + Cl: ΔH -149 kJ/mol
  broken: C-H in OCc1c(NC2CCCC3CCCC32)ccc2c1CCSC2 336, Cl-Cl in ClCl 242
  formed: C-Cl in OC(Cl)c1c(NC2CCCC3CCCC32)ccc2c1CCSC2 296, H-Cl in Cl 431

OCc1cc(O)c[nH]1 + [H][H] -> CO + Oc1cc[nH]c1: ΔH -16 kJ/mol
  broken: C-C in OCc1cc(O)c[nH]1 451, H-H in [H][H] 435
  formed: C-H in CO 402, C-H in Oc1cc[nH]c1 500

OCc1cc2ccccc2cc1COC(F)(F)F + C -> COC(F)(F)F + Cc1cc2ccccc2cc1CO: ΔH 15 kJ/mol
  broken: O-C in OCc1cc2ccccc2cc1COC(F)(F)F 357, C-H in C 438
  formed: O-C in COC(F)(F)F 407, C-H in Cc1cc2ccccc2cc1CO 373